## Conformers, calculated (gas phase, atoms numbered as in the SMILES, hydrogens last, ±0.4 kJ/mol)

### CP(C)CC(=O)/C=C/C(F)F

conformer: shape | ΔE (kJ/mol)
1: C1-P2-C4-C5 44°; P2-C4-C5-O6 84°; C4-C5-C7-C8 176°; C7-C8-C9-F10 5° | 0.00
2: C1-P2-C4-C5 77°; P2-C4-C5-O6 -99°; C4-C5-C7-C8 175°; C7-C8-C9-F10 125° | 1.04
3: C1-P2-C4-C5 175°; P2-C4-C5-O6 -103°; C4-C5-C7-C8 173°; C7-C8-C9-F10 126° | 1.05
4: C1-P2-C4-C5 -66°; P2-C4-C5-O6 98°; C4-C5-C7-C8 7°; C7-C8-C9-F10 128° | 1.65
5: C1-P2-C4-C5 -57°; P2-C4-C5-O6 80°; C4-C5-C7-C8 0°; C7-C8-C9-F10 129° | 3.28

### c1cnnc(OC[C@@H]2CCSC2)c1

1: N4-C5-O6-C7 0°; C5-O6-C7-C8 -79°; O6-C7-C8-C9 -54° | 0.00
2: N4-C5-O6-C7 1°; C5-O6-C7-C8 -180°; O6-C7-C8-C9 -180° | 0.12
3: N4-C5-O6-C7 0°; C5-O6-C7-C8 81°; O6-C7-C8-C9 -179° | 0.23
4: N4-C5-O6-C7 -1°; C5-O6-C7-C8 179°; O6-C7-C8-C9 -177° | 0.62
5: N4-C5-O6-C7 0°; C5-O6-C7-C8 -180°; O6-C7-C8-C9 -64° | 0.70

### C#CCCOCOCC=C

1: C2-C3-C4-O5 179°; C3-C4-O5-C6 -178°; C4-O5-C6-O7 -67°; O5-C6-O7-C8 -68°; C6-O7-C8-C9 -72° | 0.00
2: C2-C3-C4-O5 179°; C3-C4-O5-C6 176°; C4-O5-C6-O7 65°; O5-C6-O7-C8 66°; C6-O7-C8-C9 -180° | 0.62
3: C2-C3-C4-O5 175°; C3-C4-O5-C6 94°; C4-O5-C6-O7 -67°; O5-C6-O7-C8 -69°; C6-O7-C8-C9 173° | 1.39
4: C2-C3-C4-O5 -66°; C3-C4-O5-C6 174°; C4-O5-C6-O7 65°; O5-C6-O7-C8 66°; C6-O7-C8-C9 -178° | 3.45